## Reaction enthalpies from bond strengths, computed (isolated molecules, 298.15 K, bond dissociation enthalpies in kJ/mol, machine-learned potential, ±2 kJ/mol)

CNC(=O)CN(C)C + hydrogen fluoride (F) -> CN(C)CC(=O)NCF + hydrogen ([H][H])
Broken: C-H in CNC(=O)CN(C)C 389, F-H in hydrogen fluoride (F) 570
Formed: C-F in CN(C)CC(=O)NCF 457, H-H in hydrogen ([H][H]) 435
ΔH = 959 - 892 = 67 kJ/mol